# Calculated proton affinities (isolated molecules, 298.15 K, machine-learned potential, ±2 kJ/mol)

## CC(=O)NC(C)Br

| ion formed | atom | proton affinity (kJ/mol) |
| --- | --- | --- |
| CC(=[OH+])NC(C)Br | O | 869.0 |

## CC(C)COC(=O)c1cccc([N+](=O)[O-])c1

| ion formed | atom | proton affinity (kJ/mol) |
| --- | --- | --- |
| CC(C)COC(=[OH+])c1cccc([N+](=O)[O-])c1 | O | 825.2 |
| CC(C)C[OH+]C(=O)c1cccc([N+](=O)[O-])c1 | O | 748.4 |

## CC(=O)C1CCCC(Br)N1

| ion formed | atom | proton affinity (kJ/mol) |
| --- | --- | --- |
| CC(=O)C1CCCC(Br)[NH2+]1 | N | 903.5 |
| CC(=[OH+])C1CCCC(Br)N1 | O | 847.0 |

## CCC(N)=O

| ion formed | atom | proton affinity (kJ/mol) |
| --- | --- | --- |
| CCC(N)=[OH+] | O | 875.9 |